Bond dissociation enthalpies of C=CC(Br)NC(=O)c1ccccc1, calculated (isolated molecules, 298.15 K, machine-learned potential, ±0.02 eV)

{"bond": "C-H", "radicals_formed": "C=CC(Br)NC(=O)c1c[c]ccc1 + [H]", "bond_dissociation_enthalpy_ev": 4.901}
{"bond": "C-H", "radicals_formed": "C=CC(Br)NC(=O)c1cc[c]cc1 + [H]", "bond_dissociation_enthalpy_ev": 4.901}
{"bond": "C-H", "radicals_formed": "[CH]=CC(Br)NC(=O)c1ccccc1 + [H]", "bond_dissociation_enthalpy_ev": 4.871}
{"bond": "C-H", "radicals_formed": "C=[C]C(Br)NC(=O)c1ccccc1 + [H]", "bond_dissociation_enthalpy_ev": 4.807}
{"bond": "C-H", "radicals_formed": "C=CC(Br)NC(=O)c1[c]cccc1 + [H]", "bond_dissociation_enthalpy_ev": 4.804}
{"bond": "N-H", "radicals_formed": "C=CC(Br)[N]C(=O)c1ccccc1 + [H]", "bond_dissociation_enthalpy_ev": 4.596}
{"bond": "C-C", "radicals_formed": "C=CC(Br)N[C]=O + [c]1ccccc1", "bond_dissociation_enthalpy_ev": 4.458}
{"bond": "C-C", "radicals_formed": "[CH]=C + O=C(N[CH]Br)c1ccccc1", "bond_dissociation_enthalpy_ev": 4.202}
{"bond": "C-N", "radicals_formed": "C=CC([NH])Br + O=[C]c1ccccc1", "bond_dissociation_enthalpy_ev": 4.151}
{"bond": "C-H", "radicals_formed": "C=C[C](Br)NC(=O)c1ccccc1 + [H]", "bond_dissociation_enthalpy_ev": 3.784}
{"bond": "C-N", "radicals_formed": "C=C[CH]Br + [NH]C(=O)c1ccccc1", "bond_dissociation_enthalpy_ev": 3.505}
{"bond": "C-Br", "radicals_formed": "C=C[CH]NC(=O)c1ccccc1 + [Br]", "bond_dissociation_enthalpy_ev": 2.216}